**Electron affinities of radicals, computed (isolated molecules, 298.15 K, ±0.6 kcal/mol)**

| radical | anion | electron affinity (kcal/mol) |
| --- | --- | --- |
| CC(=O)c1cccc(C(=O)NC[NH])c1 | CC(=O)c1cccc(C(=O)NC[NH-])c1 | 38.6 |
| [CH2]C(=O)c1cccc(C(=O)NCN(C)C)c1 | [CH2-]C(=O)c1cccc(C(=O)NCN(C)C)c1 | 53.8 |
| [CH2]C(=O)c1cccc(C(=O)NCCN)c1 | [CH2-]C(=O)c1cccc(C(=O)NCCN)c1 | 54.3 |
| [CH2]C(=O)c1cccc(C(=O)NCN)c1 | [CH2-]C(=O)c1cccc(C(=O)NCN)c1 | 55.5 |
| [CH2]C(=O)c1cccc(C(=O)NCS)c1 | [CH2-]C(=O)c1cccc(C(=O)NCS)c1 | 56.1 |
| [CH2]C(=O)c1cccc(C(=O)NCF)c1 | [CH2-]C(=O)c1cccc(C(=O)NCF)c1 | 57.1 |
| CC(=O)c1cccc(C(=O)NC[S])c1 | CC(=O)c1cccc(C(=O)NC[S-])c1 | 63.3 |
| CC(=O)c1cccc(C(=O)[N]CN(C)C)c1 | CC(=O)c1cccc(C(=O)[N-]CN(C)C)c1 | 74.6 |
| CC(=O)c1cccc(C(=O)[N]CCN)c1 | CC(=O)c1cccc(C(=O)[N-]CCN)c1 | 75.2 |
| CC(=O)c1cccc(C(=O)[N]CN)c1 | CC(=O)c1cccc(C(=O)[N-]CN)c1 | 76.3 |
| CC(C)(C)C[N]C(=O)c1cccc(C#N)c1 | CC(C)(C)C[N-]C(=O)c1cccc(C#N)c1 | 77.2 |
| CC(=O)c1cccc(C(=O)[N]CS)c1 | CC(=O)c1cccc(C(=O)[N-]CS)c1 | 80.4 |
| CC(=O)c1cccc(C(=O)[N]CF)c1 | CC(=O)c1cccc(C(=O)[N-]CF)c1 | 81.9 |